# Computed electron affinities of radicals (isolated molecules, 298.15 K, ±2 kJ/mol)

| radical | anion | electron affinity (kJ/mol) |
| --- | --- | --- |
| CSC1CC[C](C=O)CC1 | CSC1CC[C-](C=O)CC1 | 171.8 |